Calculated positions (Å) and forces (eV/Å, ±0.009), distorted molecules. Atoms in the order of the SMILES, hydrogens last

## CC(=O)O[C@@H](CCl)c1ccccc1

Energy above the relaxed shape: 1.152 eV

atom x y z Fx Fy Fz
C1 -0.342 -3.568 0.129 -0.086 0.038 -0.028
C2 -0.397 -2.252 -0.585 0.219 0.238 -0.482
O3 0.068 -2.017 -1.668 -0.047 0.013 0.196
O4 -1.046 -1.332 0.164 0.036 -0.943 2.220
C5 -1.100 -0.003 -0.199 -1.173 -1.353 -9.193
C6 -2.325 0.651 0.230 -0.822 0.498 1.987
Cl7 -3.846 -0.178 -0.185 0.325 -0.027 -0.073
C8 0.121 0.769 -0.144 1.209 0.587 1.878
C9 0.687 0.779 1.130 0.696 0.407 0.100
C10 1.822 1.538 1.386 0.109 -0.009 0.093
C11 2.397 2.297 0.370 -0.015 -0.044 0.078
C12 1.837 2.287 -0.902 -0.061 -0.079 0.045
C13 0.704 1.523 -1.159 -0.274 -0.150 -0.163
H14 0.070 -4.320 -0.534 -0.011 0.023 -0.005
H15 -1.337 -3.853 0.461 -0.006 -0.003 0.008
H16 0.288 -3.468 1.011 0.004 0.013 0.007
H17 -1.288 -0.118 -1.486 0.433 0.507 2.997
H18 -2.233 0.643 1.313 -0.688 0.377 0.392
H19 -2.403 1.674 -0.123 0.202 -0.113 -0.059
H20 0.246 0.179 1.916 -0.003 0.028 0.002
H21 2.260 1.537 2.374 0.024 0.021 0.012
H22 3.282 2.884 0.569 -0.003 0.010 -0.003
H23 2.287 2.865 -1.697 -0.019 -0.013 -0.011
H24 0.279 1.497 -2.153 -0.047 -0.021 -0.002

## C=C(CF)CO/C=C\C(F)F

Energy above the relaxed shape: 6.001 eV

atom x y z Fx Fy Fz
C1 -2.258 -0.899 1.399 2.372 1.640 -0.989
C2 -1.621 -0.394 0.283 -0.331 -0.162 2.659
C3 -1.486 -1.052 -1.018 -1.490 2.005 -1.793
F4 -2.231 -0.149 -2.035 1.711 -1.848 1.821
C5 -0.991 0.911 0.410 -3.989 5.376 -4.550
O6 0.259 1.142 -0.051 2.117 -0.293 -1.622
C7 1.221 0.586 0.794 -14.216 4.450 1.085
C8 2.273 0.363 0.388 15.480 -3.886 -7.428
C9 2.860 0.472 -1.160 0.669 -4.116 8.362
F10 3.030 -1.015 -1.407 0.648 3.680 -0.268
F11 4.021 1.175 -0.812 -1.371 -1.194 -2.868
H12 -2.144 -0.331 2.398 -0.560 -1.350 -1.806
H13 -2.476 -1.921 1.245 -1.144 -0.913 0.813
H14 -0.490 -1.218 -1.374 0.644 0.683 -0.270
H15 -1.963 -1.974 -1.104 -1.164 -1.372 0.074
H16 -1.496 1.717 -0.540 0.250 -2.442 2.472
H17 -1.306 1.571 1.212 0.359 -0.629 0.997
H18 0.630 0.656 1.581 -0.459 -1.022 5.350
H19 2.988 -0.092 1.005 1.185 -0.304 0.660
H20 2.045 0.745 -1.714 -0.709 1.697 -2.702

## FC(F)(F)O[C@@H]1CC[C@H](C(F)(F)F)C1

Energy above the relaxed shape: 4.188 eV

atom x y z Fx Fy Fz
F1 3.540 -1.329 0.622 -2.582 -1.289 0.101
C2 2.236 -1.697 0.164 5.765 -5.225 -0.041
F3 2.548 -2.528 -0.962 -0.610 0.489 1.656
F4 1.567 -2.510 1.024 1.007 1.017 -0.549
O5 1.714 -0.663 -0.199 -5.774 4.403 -1.662
C6 0.258 -0.853 -0.774 1.189 0.274 -1.315
C7 0.085 0.281 -1.713 -4.825 0.245 -0.142
C8 -0.374 1.394 -0.756 -0.192 1.653 0.042
C9 -1.404 0.832 0.218 4.348 -3.641 0.708
C10 -1.123 1.399 1.618 -1.547 0.764 2.018
F11 -1.998 0.846 2.674 2.936 0.663 -2.505
F12 0.282 1.481 2.136 -4.578 -0.627 -1.720
F13 -1.618 2.638 1.496 1.094 0.381 0.859
C14 -0.833 -0.635 0.117 -1.461 -0.864 8.538
H15 0.090 -1.816 -1.201 1.192 -0.793 -0.410
H16 -0.924 0.064 -2.356 2.578 0.124 1.105
H17 0.898 0.424 -2.316 1.817 0.829 -1.598
H18 0.448 1.817 -0.204 0.397 0.028 0.109
H19 -0.976 2.200 -1.085 0.428 1.217 -1.799
H20 -2.428 0.887 -0.131 -0.064 0.334 0.587
H21 -1.681 -1.286 0.159 -0.144 -1.033 -1.050
H22 -0.421 -0.972 1.285 -0.977 1.051 -2.935

## N#C[C@@H]1C[C@@H]1Cc1ccccc1

Energy above the relaxed shape: 11.624 eV

atom x y z Fx Fy Fz
N1 0.619 -3.066 1.312 2.679 3.757 -0.531
C2 1.209 -2.010 1.292 -4.336 -5.405 0.472
C3 1.552 -0.712 1.657 11.238 -4.649 -0.750
C4 1.364 -0.029 2.916 2.205 3.936 -0.072
C5 1.040 0.493 1.499 -7.940 6.128 -1.705
C6 -0.529 0.209 1.063 -0.711 4.893 0.568
C7 -0.739 0.497 -0.476 -1.888 -14.623 5.030
C8 -1.125 -1.055 -0.961 2.907 11.933 -7.583
C9 -0.980 -0.862 -2.731 -1.811 -5.856 8.556
C10 -1.111 0.228 -3.389 5.445 5.051 19.870
C11 -0.787 1.393 -2.518 -1.094 3.989 -11.088
C12 -0.734 1.526 -1.261 1.372 3.323 5.320
H13 2.779 -0.665 1.499 -2.590 -0.472 0.066
H14 0.675 -0.307 3.636 -1.524 -0.258 0.894
H15 2.229 0.674 3.246 -1.311 -2.117 -0.063
H16 1.349 1.511 1.013 0.192 -2.451 1.078
H17 -1.163 1.135 1.426 1.003 -1.829 0.568
H18 -0.938 -0.783 1.518 0.741 1.931 -1.271
H19 -1.155 -1.879 -0.416 0.075 -3.571 2.152
H20 -1.215 -1.856 -2.898 -0.164 -1.606 -2.158
H21 -1.297 0.184 -4.194 -3.879 0.202 -19.152
H22 -0.634 2.484 -3.110 -0.628 -3.013 1.261
H23 -0.537 2.385 -0.598 0.016 0.705 -1.460

## C[Si](C)(C)C[C@@H](C(=O)O)C1CC1

Energy above the relaxed shape: 0.481 eV

atom x y z Fx Fy Fz
C1 -1.657 3.053 -0.333 -0.721 -1.440 1.371
Si2 -1.396 1.191 -0.380 0.893 0.042 -0.587
C3 -2.597 0.288 0.719 -1.054 0.133 -1.554
C4 -1.510 0.611 -2.171 -0.391 -2.062 0.943
C5 0.349 0.822 0.258 -0.001 0.170 1.292
C6 0.906 -0.602 0.103 -2.709 -0.861 -0.042
C7 1.232 -0.871 -1.330 1.676 1.310 -0.167
O8 1.837 -0.089 -2.027 -0.150 0.363 -0.184
O9 0.973 -2.084 -1.748 -0.138 -1.878 -1.995
C10 2.077 -0.916 0.966 -0.130 0.330 0.054
C11 2.386 -2.327 1.329 2.140 0.739 0.358
C12 1.831 -1.394 2.360 1.646 0.370 0.501
H13 -2.663 3.293 -0.631 -0.404 0.207 -0.231
H14 -1.540 3.370 0.704 0.059 0.218 0.003
H15 -0.961 3.546 -0.938 1.004 0.811 -0.913
H16 -3.632 0.430 0.333 0.551 -0.072 0.219
H17 -2.418 -0.775 0.708 0.149 -0.391 0.114
H18 -2.590 0.654 1.711 0.128 0.323 1.125
H19 -0.771 1.028 -2.822 0.500 0.272 -0.281
H20 -1.431 -0.538 -2.213 -0.038 1.613 -0.006
H21 -2.493 0.852 -2.541 -0.424 0.111 -0.315
H22 0.321 1.044 1.361 0.027 -0.172 -0.749
H23 1.065 1.530 -0.150 0.128 0.107 -0.199
H24 0.071 -1.341 0.345 0.945 0.736 -0.021
H25 1.326 -2.168 -2.695 -0.644 0.363 1.922
H26 2.882 -0.224 0.818 0.464 0.070 0.018
H27 3.456 -2.581 1.379 -0.710 0.062 0.086
H28 1.780 -3.077 0.942 -1.018 -1.127 -0.563
H29 0.839 -1.557 2.648 -1.239 -0.098 0.398
H30 2.509 -1.045 3.159 -0.538 -0.251 -0.594

## COC(=O)[C@@H](C#N)CCl

Energy above the relaxed shape: 1.637 eV

atom x y z Fx Fy Fz
C1 -1.631 0.639 1.954 0.138 -3.944 2.519
O2 -1.264 0.186 0.693 -2.445 0.077 -1.302
C3 -0.018 0.181 0.374 3.505 0.435 3.251
O4 0.891 0.460 1.208 -2.359 -0.747 -3.199
C5 0.149 -0.273 -1.068 3.609 0.366 1.761
C6 0.248 0.911 -1.856 -0.815 7.664 -5.771
N7 0.241 1.940 -2.577 0.233 -6.681 4.719
C8 1.588 -0.971 -1.190 -6.208 -2.407 0.353
Cl9 1.404 -2.527 -0.327 0.309 -0.071 -0.183
H10 -2.687 0.576 2.175 -0.299 -0.381 -0.866
H11 -1.109 -0.043 2.695 -0.607 0.935 -0.593
H12 -1.350 1.581 2.157 1.347 3.365 0.296
H13 -0.615 -0.936 -1.329 -1.153 -0.804 -0.614
H14 2.253 -0.443 -0.706 3.590 2.747 1.963
H15 1.640 -1.143 -2.196 1.156 -0.554 -2.335

## COCCNC(=O)[C@@H](N)C(C)(C)C

Energy above the relaxed shape: 8.885 eV

atom x y z Fx Fy Fz
C1 -1.035 0.622 3.613 -2.924 -2.623 -0.907
O2 -0.977 -0.546 2.720 0.005 0.895 1.128
C3 0.333 -1.039 2.655 0.099 -1.640 2.956
C4 0.381 -2.205 1.627 -7.173 0.945 5.997
N5 -0.010 -1.812 0.427 -0.964 -0.587 -1.284
C6 0.703 -1.388 -0.474 14.520 6.864 -3.714
O7 2.126 -1.095 -0.212 -6.078 -2.330 -0.571
C8 0.430 -0.609 -1.846 -13.846 0.339 13.113
N9 -0.836 -1.327 -2.029 -4.424 10.209 -3.466
C10 0.237 0.880 -1.609 -0.760 2.470 0.013
C11 -0.801 1.383 -0.369 5.158 -0.207 -0.969
C12 1.665 1.507 -1.330 -4.189 4.659 -4.445
C13 -0.519 1.441 -2.975 2.989 2.613 5.247
H14 -2.085 0.865 3.596 -0.494 0.285 -0.332
H15 -0.928 0.414 4.662 1.268 -0.337 0.314
H16 -0.552 1.414 3.169 1.716 1.708 -0.428
H17 0.981 -0.226 2.337 0.568 -0.176 0.163
H18 0.616 -1.453 3.876 -0.266 1.047 -3.630
H19 1.195 -2.661 1.702 7.327 -3.218 -0.163
H20 -0.361 -3.033 1.924 0.705 1.358 0.181
H21 -0.886 -1.730 0.134 -5.324 -0.119 -0.464
H22 1.115 -0.747 -2.353 11.567 -2.759 -9.200
H23 -0.625 -2.171 -2.178 1.579 -8.415 -1.901
H24 -1.381 -0.906 -2.948 1.624 -1.850 2.870
H25 -1.580 0.757 -0.545 -2.925 -1.140 0.135
H26 -0.241 1.107 0.533 -0.503 -0.154 0.071
H27 -0.933 2.474 -0.298 -0.265 -0.612 -0.737
H28 2.069 1.167 -0.509 2.099 -2.137 4.104
H29 2.359 1.474 -2.184 -0.306 -0.195 0.295
H30 1.414 2.656 -1.125 0.744 -2.096 -0.569
H31 -1.466 1.039 -2.973 -2.135 -0.200 -0.420
H32 0.093 1.250 -3.739 1.886 -1.522 -3.455
H33 -0.351 2.559 -2.887 -1.280 -1.078 0.068

## N#CC(=O)CC(=O)F

Energy above the relaxed shape: 1.198 eV

atom x y z Fx Fy Fz
N1 -0.706 -1.535 -2.249 2.309 -5.272 -8.963
C2 -0.968 -1.001 -1.342 -1.759 6.058 10.456
C3 -1.119 -0.286 0.050 4.312 -2.226 -3.077
O4 -2.162 -0.045 0.433 -5.713 1.482 2.005
C5 0.115 -0.057 0.854 2.822 -0.462 -6.405
C6 1.061 0.960 0.047 -2.921 0.294 -2.531
O7 0.825 1.530 -1.016 0.657 -1.780 3.234
F8 2.158 1.117 0.709 1.346 0.346 0.556
H9 0.702 -0.963 0.910 0.083 -0.307 0.189
H10 -0.072 0.325 1.734 -1.136 1.867 4.533